**Bonds broken and formed, computed (isolated molecules, 298.15 K, bond dissociation enthalpies in kJ/mol, from a machine-learned potential, ±2 kJ/mol)**

CCOC(=O)CN + hydrogen chloride, Cl -> NCC(=O)OCCCl + hydrogen, [H][H]
Broken: C-H in CCOC(=O)CN 430.5, Cl-H in hydrogen chloride, Cl 431.1
Formed: C-Cl in NCC(=O)OCCCl 353.7, H-H in hydrogen, [H][H] 435.4
ΔH = 861.6 - 789.1 = 72.5 kJ/mol

CCOC(=O)CN(C)C + methane, C -> CCCOC(=O)CN(C)C + hydrogen, [H][H]
Broken: C-H in CCOC(=O)CN(C)C 430.3, C-H in methane, C 438.0
Formed: C-C in CCCOC(=O)CN(C)C 379.7, H-H in hydrogen, [H][H] 435.4
ΔH = 868.3 - 815.1 = 53.2 kJ/mol